# Computed enthalpies of isomers (isolated molecules, 298.15 K, ±0.4 kcal/mol)

## C12H18N4OS

{"isomer": "O=C(N[C@@H]1CS[C@H]2CCCC[C@@H]2C1)n1cnnc1", "delta_h_relative_to_the_lowest_isomer_listed_kcal_per_mol": 0.0}
{"isomer": "O=C(N[C@@H]1CS[C@H]2CCCC[C@H]2C1)n1cnnc1", "delta_h_relative_to_the_lowest_isomer_listed_kcal_per_mol": 1.9}
{"isomer": "O=C(N[C@@H]1CS[C@@H]2CCCC[C@@H]2C1)n1cnnc1", "delta_h_relative_to_the_lowest_isomer_listed_kcal_per_mol": 2.7}
{"isomer": "O=C(N[C@@H]1CS[C@@H]2CCCC[C@H]2C1)n1cnnc1", "delta_h_relative_to_the_lowest_isomer_listed_kcal_per_mol": 4.4}

## C9H10O2

{"isomer": "C[C@@H](C(=O)O)c1ccccc1", "delta_h_relative_to_the_lowest_isomer_listed_kcal_per_mol": 0.0}
{"isomer": "COc1ccccc1C(C)=O", "delta_h_relative_to_the_lowest_isomer_listed_kcal_per_mol": 26.6}
{"isomer": "CC(=O)COc1ccccc1", "delta_h_relative_to_the_lowest_isomer_listed_kcal_per_mol": 26.9}
{"isomer": "CC(=O)c1cocc1C1CC1", "delta_h_relative_to_the_lowest_isomer_listed_kcal_per_mol": 50.7}
{"isomer": "C=C[C@@H]1COC(=O)[C@H]1C#CC", "delta_h_relative_to_the_lowest_isomer_listed_kcal_per_mol": 62.7}
{"isomer": "C=C/C=C(/C=O)C(=O)C1CC1", "delta_h_relative_to_the_lowest_isomer_listed_kcal_per_mol": 65.2}
{"isomer": "C=C(C#CC)/C=C/OC(C)=O", "delta_h_relative_to_the_lowest_isomer_listed_kcal_per_mol": 67.2}
{"isomer": "c1coc([C@@H]2C[C@H]2[C@H]2CO2)c1", "delta_h_relative_to_the_lowest_isomer_listed_kcal_per_mol": 78.3}
{"isomer": "CC#CC(=O)C(=O)C1CCC1", "delta_h_relative_to_the_lowest_isomer_listed_kcal_per_mol": 82.1}
{"isomer": "C#CCCOCc1ccco1", "delta_h_relative_to_the_lowest_isomer_listed_kcal_per_mol": 85.1}
{"isomer": "C=C/C=C(\\OC)C(=O)C#CC", "delta_h_relative_to_the_lowest_isomer_listed_kcal_per_mol": 91.8}
{"isomer": "CC#CCC(=O)/C=C/[C@@H]1CO1", "delta_h_relative_to_the_lowest_isomer_listed_kcal_per_mol": 96.9}